Calculated forces (±9 kJ/mol/nm), one bond to hydrogen stretched or pressed. Atoms in the order of the SMILES, hydrogens last

molecule	bond	relaxed length (nm)	length (nm)	force on H, away from its neighbour (kJ/mol/nm)	energy above the relaxed shape (kJ/mol)
O/C(=C\c1ccncc1)CC1CC1	C13–H25	0.1079	0.0994	3741	14.8
COC(CC(C)=O)(OC)C(C)C	C4–H16	0.1089	0.1305	-3891	51.8
O=C(O)CCO[SiH3]	O3–H8	0.0966	0.0889	4847	17.0